**House of single atoms of O and P, P8O7, computed**

Start (Å):
O -2.09 -0.06 -0.01
O -0.35 0.02 0.11
O 1.66 -0.05 -0.06
P 3.38 -0.02 -0.03
O 4.03 1.36 0.02
P 3.99 3.15 -0.03
P 3.93 5.00 0.04
P 2.84 6.41 0.01
P 1.46 7.74 -0.06
O 0.14 9.09 -0.17
P -1.09 8.16 0.07
P -2.38 6.76 -0.07
O -3.73 5.60 0.06
O -3.91 3.72 0.05
P -3.88 1.90 -0.05

Relaxed: P5O3, P3O2 and O2 (oxygen)
Energy released: 20.3 eV, ±2%

Heated to 2200 K, 1.5 ps at each temperature: P5O3, PO2, O2 and P2


**Pair of linked rings of single atoms of C, H and S, C10H8S6**

Start (Å):
C 2.53 0.01 -0.05
C 2.03 1.13 0.08
S 1.08 2.03 -0.00
C 0.08 2.33 0.05
C -1.22 2.17 -0.01
S -2.04 1.18 0.03
H -2.34 0.08 0.06
C -1.86 -1.19 0.00
H -1.20 -2.16 -0.05
S 0.07 -2.36 -0.05
C 1.12 -1.99 0.09
H 2.05 -1.27 0.01
H 5.04 0.10 -0.04
C 4.59 0.01 1.17
S 3.61 -0.10 2.12
C 2.55 0.09 2.26
C 1.23 -0.10 2.20
H 0.38 0.03 1.21
S 0.28 -0.06 0.03
S 0.42 -0.03 -1.23
C 1.28 0.04 -2.13
H 2.54 -0.02 -2.38
H 3.64 -0.04 -1.95
H 4.49 -0.01 -1.18

Relaxed: C4HS2, C3H2S, CH2S, CHS, CS and H2 (hydrogen)
Energy released: 10913 kJ/mol, ±2%

Relaxed positions (Å):
C (3.40, -0.30, -0.15); C (2.76, 0.72, -0.14); S (2.00, 2.24, -0.09); C (0.41, 1.90, -0.22); C (-0.83, 2.04, -0.34); S (-2.41, 2.08, -0.53); H (-2.88, -0.99, 0.54); C (-1.99, -1.16, -0.06); H (-2.13, -1.28, -1.13); S (1.44, -4.15, -0.86); C (2.83, -3.55, -0.70); H (3.93, -1.23, -0.17); H (4.27, 1.97, 2.24); C (4.94, 1.27, 2.75); S (4.13, 0.13, 3.56); C (2.42, 0.27, 3.41); C (1.22, 0.35, 3.27); H (0.17, 0.41, 3.13); S (-0.52, -1.26, 0.60); S (-0.42, 0.06, -3.37); C (0.40, -1.02, -2.58); H (1.37, -0.97, -2.08); H (2.55, 1.16, -3.51); H (3.28, 1.17, -3.34)


**Snake of single atoms of Br and K, K6Br6**

Start (Å):
Br 0.03 0.03 0.03
K 1.78 2.88 -0.01
Br 4.41 4.48 0.04
K 7.07 2.40 0.02
Br 8.77 -0.48 0.03
K 10.93 -3.27 0.05
Br 13.60 -4.53 -0.04
K 15.97 -1.97 0.00
Br 17.73 0.90 0.03
K 19.80 3.67 0.01
Br 22.70 4.11 0.08
K 24.92 1.50 -0.04

Relaxed: K6Br6
Energy released: 92 kcal/mol, ±2%

Relaxed positions (Å):
Br 7.62 0.71 0.01
K 5.89 3.22 0.02
Br 8.14 5.16 0.05
K 10.02 2.76 0.04
Br 12.26 0.51 0.02
K 9.73 -1.57 -0.00
Br 11.45 -4.05 -0.02
K 13.93 -2.32 -0.01
Br 16.69 -0.89 -0.00
K 15.13 1.85 0.03
Br 17.70 3.47 0.04
K 19.17 0.88 0.02


**Spider of single atoms of H and O, H24O15**

Start (Å):
H (1.01, 0.06, -0.02); H (0.53, 0.84, -0.00); H (-0.22, 0.81, 0.04); O (-0.84, 0.33, -0.02); O (-0.71, -0.44, -0.04); H (-0.19, -0.90, 0.04); O (0.61, -0.70, -0.03); H (1.68, 0.77, 0.40); O (2.42, 0.94, 0.79); H (2.95, 1.17, 0.01); O (3.38, 1.39, -0.63); H (0.69, 1.56, 0.52); H (0.98, 2.29, 0.72); H (1.03, 2.87, 0.08); H (1.38, 3.35, -0.64); O (-0.57, 1.71, 0.43); H (-0.93, 2.34, 0.68); H (-1.20, 2.96, 0.08); H (-1.47, 3.39, -0.58); O (-1.70, 0.66, 0.45); H (-2.43, 0.94, 0.83); O (-2.89, 1.18, 0.07); H (-3.41, 1.39, -0.74); H (-1.69, -0.64, 0.34); O (-2.31, -1.06, 0.69); O (-3.01, -1.25, 0.05); O (-3.46, -1.46, -0.58); O (-0.64, -1.62, 0.47); H (-0.92, -2.44, 0.77); H (-1.19, -2.91, 0.04); H (-1.44, -3.39, -0.70); O (0.63, -1.70, 0.35); H (1.04, -2.40, 0.70); H (1.15, -3.01, 0.06); H (1.44, -3.29, -0.55); H (1.73, -0.67, 0.47); H (2.41, -0.95, 0.82); O (2.85, -1.10, 0.03); O (3.44, -1.31, -0.62)

Relaxed: HO3, H2O2, 2 H2O, HO2, 6 H2 (hydrogen) and 5 other small pieces
Energy released: 4893 kcal/mol, ±2%

Relaxed positions (Å):
H 2.12 -0.56 -1.14
H 1.66 2.18 -1.09
H 1.49 2.33 -0.38
O -1.20 0.95 0.40
O -1.20 0.01 -0.91
H -0.24 -0.21 -0.88
O 1.37 -0.80 -0.58
H 2.11 -0.42 0.99
O 2.79 -0.26 1.69
H 3.93 0.73 -0.27
O 3.83 0.52 -1.22
H 1.07 3.32 2.05
H 1.62 2.92 2.35
H 0.28 4.92 -1.25
H 0.58 5.35 -1.78
O -1.20 4.14 0.87
H -2.16 4.15 0.71
H -2.19 6.42 -0.92
H -2.82 6.02 -0.92
O -2.35 1.28 0.68
H -4.12 2.90 0.17
O -4.01 3.83 0.36
H -4.69 4.05 1.00
H -2.10 -1.43 -0.20
O -2.41 -2.18 0.34
O -3.25 -2.97 -0.83
O -4.07 -3.73 -0.34
O 0.15 -2.90 1.15
H -0.79 -2.90 0.89
H -1.76 -5.69 -0.34
H -1.17 -5.26 -0.44
O 0.76 -3.40 -0.08
H 1.46 -3.95 0.31
H 2.94 -5.20 -1.10
H 3.38 -4.97 -0.55
H 1.31 -1.78 -0.55
H 2.82 -1.83 2.59
O 2.95 -2.80 2.62
O 3.25 -3.09 1.36

Heated to 2200 K, 1.5 ps at each temperature: 2 H2O2, 2 H2O (water), HO2, 6 H2 (hydrogen), 2 O2 (oxygen) and 3 HO


**Star of single atoms of C, H, N and O, C6H5N5O5**

Start (Å):
C 0.01 4.72 -0.05
N -0.50 3.31 0.04
O -0.82 2.09 -0.03
H -1.14 0.86 -0.04
C -1.62 -0.45 0.01
N -2.13 -1.74 0.03
O -2.66 -3.05 -0.04
H -1.19 -2.59 -0.08
C -0.17 -1.93 -0.02
N 0.99 -1.11 0.03
O 2.02 -0.31 -0.01
H 3.08 0.42 -0.03
C 4.25 1.34 0.09
N 2.05 1.50 0.08
O 0.59 1.47 0.04
H -1.89 1.54 -0.08
C -3.50 1.47 0.00
N -3.21 0.51 -0.01
O 1.28 -2.64 0.08
H 2.39 -3.35 -0.10
C 2.03 -1.71 0.10

Relaxed: C2H2N2O, C2HNO2 and 2 CHNO
Energy released: 1126 kcal/mol, ±2%

Relaxed positions (Å):
C (-3.43, 5.34, 0.43); N (-3.79, 4.48, -0.27); O (-4.29, 3.58, -1.10); H (0.29, 0.04, -0.05); C (-0.72, -0.33, -0.08); N (-0.95, -1.56, 0.17); O (-2.30, -1.86, 0.09); H (-2.33, -2.80, 0.29); C (2.37, -3.00, 0.32); N (2.54, -1.84, 0.26); O (2.56, -0.64, 0.19); H (4.31, 2.69, 0.46); C (3.29, 2.57, 0.20); N (2.19, 2.36, -0.07); O (1.03, 2.15, -0.36); H (-3.72, 2.78, -0.98); C (-2.52, 1.39, -0.63); N (-1.71, 0.58, -0.38); O (1.88, -5.18, 0.44); H (2.25, -6.06, 0.57); C (2.87, -4.33, 0.50)


**Wheel of single atoms of H, Na and O, Na18H4O5**

Start (Å):
Na (4.97, 0.05, -0.02); Na (4.45, 1.63, 0.07); Na (3.73, 3.09, 0.01); Na (2.43, 4.22, -0.01); Na (0.85, 4.71, -0.06); Na (-0.90, 4.71, -0.07); Na (-2.56, 4.28, -0.00); Na (-3.71, 3.12, -0.01); Na (-4.39, 1.64, 0.01); Na (-4.90, 0.06, -0.01); Na (-4.41, -1.54, 0.00); Na (-3.68, -3.16, -0.02); Na (-2.44, -4.28, 0.02); Na (-0.87, -4.66, -0.02); Na (0.81, -4.64, 0.00); Na (2.49, -4.32, 0.04); Na (3.66, -3.06, 0.07); Na (4.54, -1.61, 0.09); O (-3.20, -0.04, 0.12); O (-1.67, 0.05, 0.03); O (0.03, -0.03, 0.00); O (1.57, -0.01, -0.10); O (3.14, -0.01, -0.03); H (-0.01, -3.32, 0.05); H (0.11, -1.68, -0.04); H (-0.06, 1.66, -0.08); H (0.10, 3.27, -0.02)

Relaxed: Na18H2O5 and H2 (hydrogen)
Energy released: 6590 kJ/mol, ±2%

Heated to 2200 K, 1.5 ps at each temperature: Na16H2O5, H2 and 2 Na